## Computed heats of reaction (isolated molecules, 298.15 K, from a machine-learned potential, ±0.6 kcal/mol)

reaction	type	reaction enthalpy (kcal/mol)	Gibbs energy of reaction (kcal/mol)
O=[N+]([O-])CSCO + OO ⇌ O=[N+]([O-])CS(=O)CO + O	oxidation of the sulfur atom with hydrogen peroxide	-47.2	-45.9
O=[N+]([O-])CSCO + ClCl ⇌ O=[N+]([O-])C(Cl)SCO + Cl	chlorination of a saturated carbon	-23.1	-22.4
C=CC1CCC=CC1S + O ⇌ CC(O)C1CCC=CC1S	addition of water to the C=C bond	-11.7	0.0
C=CC1CCC=CC1S + ClCl ⇌ C=CC1(Cl)CCC=CC1S + Cl	chlorination of a saturated carbon	-31.0	-29.7
CSC1CCN(Cl)C1 + ClCl ⇌ CSC1(Cl)CCN(Cl)C1 + Cl	chlorination of a saturated carbon	-29.1	-28.2
CSC1CCN(Cl)C1 + ClCl ⇌ CSC1CC(Cl)N(Cl)C1 + Cl	chlorination of a saturated carbon	-32.5	-31.8
FC(F)C1C=CCOO1 + Br ⇌ FC(F)C1CC(Br)COO1	addition of hydrogen bromide to the C=C bond	-16.9	-6.0
FC(F)C1C=CCOO1 + Cl ⇌ FC(F)C1OOCCC1Cl	addition of hydrogen chloride to the C=C bond	-13.7	-2.5